Computed bonds broken and formed (gas phase, 298.15 K, bond dissociation enthalpies in kJ/mol, ±2 kJ/mol)

C=C(C)COC(=O)OCCC + F -> CF + C=C(C)COC(=O)OCC; broken C-C in C=C(C)COC(=O)OCCC 381, F-H in F 570; formed C-F in CF 461, C-H in C=C(C)COC(=O)OCC 431; ΔH 951 - 892 = 59 kJ/mol